Computed positions (Å), displacements from the relaxed shape (Å), forces (eV/Å, ±0.009) and work on the way back, half of force times distance (eV), distorted molecules. Atoms in the order of the SMILES, hydrogens last

CC(=O)Nc1cc(C(C)=O)[nH]n1

C1: at (1.887, -1.637, 3.200); moved by (-0.005, -0.025, -0.039); force (-3.065, 1.314, 0.187); work (0.012)
C2: at (1.094, -1.261, 1.822); moved by (-0.044, 0.009, -0.157); force (5.533, 1.711, 8.861); work (0.810)
O3: at (0.711, -2.120, 1.212); moved by (0.020, 0.002, -0.026); force (-3.696, -6.859, -6.096); work (-0.035)
N4: at (0.983, 0.007, 1.628); moved by (-0.026, -0.062, -0.102); force (1.960, 5.763, 4.309); work (0.424)
C5: at (0.287, 0.546, 0.636); moved by (-0.086, -0.071, 0.014); force (0.793, 3.592, -1.292); work (0.171)
C6: at (-0.285, -0.048, -0.430); moved by (-0.013, -0.031, 0.023); force (-1.239, 2.997, -1.819); work (0.059)
C7: at (-0.716, 1.101, -1.247); moved by (-0.002, 0.063, -0.013); force (0.492, -4.253, 0.898); work (0.140)
C8: at (-1.380, 1.053, -2.504); moved by (0.083, -0.057, -0.005); force (-2.073, 10.041, -0.906); work (0.370)
C9: at (-1.880, -0.101, -3.078); moved by (-0.027, 0.088, 0.063); force (4.753, -2.415, -7.431); work (0.405)
O10: at (-1.759, 2.311, -3.015); moved by (-0.022, 0.114, -0.041); force (2.120, -5.959, 2.166); work (0.407)
N11: at (-0.332, 2.147, -0.554); moved by (-0.004, -0.025, 0.060); force (-0.529, 2.449, -2.297); work (0.098)
N12: at (0.368, 1.955, 0.493); moved by (0.029, 0.009, -0.030); force (0.134, -3.091, 2.659); work (0.052)
H13: at (2.054, -0.821, 3.917); moved by (-0.026, -0.071, 0.041); force (-0.396, -0.067, -0.259); work (-0.002)
H14: at (2.791, -2.095, 3.112); moved by (-0.052, -0.034, 0.153); force (2.748, -1.025, -1.235); work (0.149)
H15: at (1.312, -2.443, 3.680); moved by (-0.010, -0.088, -0.109); force (-0.322, 0.580, -0.076); work (0.020)
H16: at (1.365, 0.747, 2.428); moved by (-0.032, 0.016, 0.050); force (-1.383, -2.871, -3.019); work (0.076)
H17: at (-0.334, -1.058, -0.627); moved by (0.053, 0.013, -0.013); force (-0.317, -1.669, -0.419); work (0.017)
H18: at (-0.921, -0.868, -3.370); moved by (0.040, -0.092, -0.013); force (-2.148, 1.923, 0.958); work (0.138)
H19: at (-2.424, -0.677, -2.535); moved by (0.045, 0.094, -0.079); force (-3.505, -3.374, 3.910); work (0.392)
H20: at (-2.353, -0.044, -4.100); moved by (0.046, -0.054, -0.044); force (0.390, 0.761, 1.277); work (0.040)
H21: at (-0.433, 3.087, -0.873); moved by (0.068, -0.020, 0.063); force (-0.249, 0.452, -0.375); work (0.025)

Sum of the work: 3.766 eV. Energy above the relaxed shape: 3.996 eV

CC(C)(C)CC(=O)CC=O

C1: at (1.528, -0.560, 1.058); moved by (-0.047, -0.042, -0.034); force (1.324, 1.951, 3.089); work (0.125)
C2: at (1.028, -0.465, -0.321); moved by (-0.070, -0.040, 0.035); force (3.349, 0.943, -2.318); work (0.177)
C3: at (2.198, 0.273, -1.247); moved by (0.025, -0.002, -0.060); force (-2.544, 1.694, 3.555); work (0.140)
C4: at (0.875, -1.805, -0.953); moved by (0.012, 0.018, -0.027); force (-1.460, -1.694, 1.809); work (0.048)
C5: at (-0.167, 0.373, -0.453); moved by (0.007, -0.048, 0.003); force (-0.904, 2.534, 2.031); work (0.061)
C6: at (-1.404, -0.017, 0.345); moved by (0.000, 0.022, 0.060); force (1.148, -0.213, -2.178); work (0.068)
O7: at (-1.428, -1.049, 0.965); moved by (0.049, -0.004, 0.009); force (-0.852, 0.141, 0.676); work (0.018)
C8: at (-2.586, 0.951, 0.197); moved by (0.020, 0.058, 0.001); force (-0.228, -3.306, 2.420); work (0.097)
C9: at (-2.745, 1.499, 1.565); moved by (0.055, -0.050, 0.022); force (-0.697, 6.494, -0.229); work (0.184)
O10: at (-2.724, 2.782, 1.722); moved by (0.069, 0.039, 0.012); force (0.105, -4.587, -0.253); work (0.087)
H11: at (1.805, 0.522, 1.483); moved by (0.063, 0.044, -0.025); force (-1.094, -1.958, -0.751); work (0.068)
H12: at (0.788, -1.051, 1.729); moved by (-0.063, -0.014, 0.013); force (0.655, 0.439, -0.347); work (0.026)
H13: at (2.522, -1.026, 1.214); moved by (0.002, 0.033, 0.076); force (-0.657, -0.337, -0.608); work (0.029)
H14: at (3.077, -0.281, -1.122); moved by (-0.028, 0.007, 0.028); force (1.319, -0.705, -0.173); work (0.023)
H15: at (2.322, 1.326, -0.787); moved by (-0.047, 0.046, 0.021); force (0.048, -1.524, -0.879); work (0.045)
H16: at (1.838, 0.358, -2.235); moved by (-0.032, -0.001, -0.003); force (-0.103, -0.012, -1.192); work (-0.003)
H17: at (0.449, -1.742, -1.923); moved by (-0.076, 0.024, 0.040); force (0.133, 0.040, -1.182); work (0.028)
H18: at (1.798, -2.387, -0.890); moved by (0.004, 0.004, 0.022); force (-0.151, 0.159, -0.367); work (0.004)
H19: at (0.093, -2.366, -0.368); moved by (-0.028, 0.001, -0.020); force (0.815, 0.231, -0.429); work (0.007)
H20: at (0.004, 1.461, -0.114); moved by (-0.020, 0.018, -0.003); force (0.173, -1.330, -0.257); work (0.013)
H21: at (-0.383, 0.522, -1.471); moved by (0.086, -0.009, 0.035); force (-0.816, -0.026, -1.477); work (0.061)
H22: at (-2.525, 1.650, -0.550); moved by (-0.032, -0.011, 0.014); force (0.564, 1.833, -1.402); work (0.029)
H23: at (-3.416, 0.279, -0.024); moved by (0.064, 0.005, -0.015); force (-0.241, 0.000, 0.117); work (0.009)
H24: at (-2.949, 0.897, 2.427); moved by (-0.017, 0.046, 0.041); force (0.115, -0.766, 0.345); work (0.012)

Sum of the work: 1.356 eV. Energy above the relaxed shape: 1.414 eV

ClC/C=C/C=C/C=C\c1ccncc1

Cl1: at (-3.837, 1.369, 4.612); moved by (0.108, -0.146, 0.003); force (-3.315, 6.080, 2.497); work (0.619)
C2: at (-3.270, 0.037, 3.990); moved by (-0.002, 0.073, -0.007); force (0.175, -7.557, -2.488); work (0.267)
C3: at (-1.891, 0.253, 3.640); moved by (-0.050, 0.123, 0.013); force (2.818, -2.191, -3.668); work (0.229)
C4: at (-1.363, -0.073, 2.403); moved by (0.026, -0.049, 0.030); force (-0.981, 1.630, -1.195); work (0.071)
C5: at (0.065, 0.164, 1.952); moved by (0.066, 0.034, -0.048); force (-2.273, 0.004, 3.907); work (0.169)
C6: at (0.485, 0.012, 0.716); moved by (0.035, 0.031, -0.022); force (-1.029, -0.939, -1.235); work (0.019)
C7: at (1.901, 0.043, 0.483); moved by (0.054, -0.076, 0.094); force (-2.671, 1.488, -3.109); work (0.275)
C8: at (2.274, 0.197, -0.809); moved by (-0.105, 0.121, 0.040); force (9.079, -1.117, 7.223); work (0.400)
C9: at (1.716, -0.064, -1.925); moved by (0.064, -0.032, 0.193); force (-7.811, -0.954, -12.403); work (1.432)
C10: at (0.509, 0.629, -2.369); moved by (0.046, -0.022, 0.009); force (0.411, 1.240, 6.593); work (-0.025)
C11: at (-0.129, 0.442, -3.533); moved by (0.022, -0.060, 0.082); force (-5.853, 6.569, 4.172); work (0.090)
N12: at (0.376, -0.114, -4.458); moved by (0.049, 0.147, 0.142); force (1.920, -5.820, -10.180); work (1.104)
C13: at (1.404, -0.925, -4.416); moved by (-0.071, -0.025, -0.062); force (2.351, 0.311, 5.122); work (0.246)
C14: at (2.053, -0.898, -3.082); moved by (-0.114, -0.085, 0.073); force (4.077, -0.859, -0.090); work (0.199)
H15: at (-3.363, -0.780, 4.878); moved by (0.040, -0.030, 0.072); force (0.170, 1.190, -2.517); work (0.105)
H16: at (-3.809, -0.351, 2.903); moved by (0.064, -0.022, -0.242); force (1.005, 0.930, 3.308); work (0.378)
H17: at (-1.118, 0.413, 4.327); moved by (0.038, 0.015, -0.095); force (0.510, 0.683, 1.636); work (0.063)
H18: at (-2.112, -0.247, 1.538); moved by (-0.023, 0.029, -0.045); force (1.261, -0.062, 1.412); work (0.047)
H19: at (0.761, 0.476, 2.786); moved by (0.061, 0.090, -0.002); force (-0.619, -0.559, -1.059); work (0.043)
H20: at (-0.299, -0.186, -0.118); moved by (-0.045, 0.092, -0.075); force (1.767, 0.139, 1.488); work (0.089)
H21: at (2.558, 0.219, 1.260); moved by (0.026, -0.010, 0.037); force (1.196, -0.010, 1.433); work (-0.042)
H22: at (3.431, 0.032, -0.901); moved by (-0.029, -0.068, 0.031); force (-1.603, 0.780, 0.186); work (0.000)
H23: at (0.059, 1.330, -1.542); moved by (0.024, 0.013, 0.100); force (0.676, -1.156, -1.933); work (0.096)
H24: at (-1.125, 1.084, -3.778); moved by (-0.054, 0.052, 0.051); force (2.146, -1.388, 0.904); work (0.071)
H25: at (1.853, -1.605, -5.176); moved by (-0.007, -0.093, -0.016); force (-0.894, 1.110, 0.261); work (0.051)
H26: at (3.148, -1.371, -2.991); moved by (0.055, -0.015, 0.033); force (-2.511, 0.458, -0.265); work (0.077)

Sum of the work: 6.072 eV. Energy above the relaxed shape: 5.984 eV

CC(C)(C)[C@H](O)/C=C/c1ccc(Cl)cc1

C1: at (-0.184, -2.000, 3.411); moved by (0.000, 0.000, 0.000); force (-0.083, -0.059, -0.031); work (0.000)
C2: at (-0.267, -1.682, 1.920); moved by (0.000, 0.000, 0.000); force (1.017, -0.055, -0.122); work (0.000)
C3: at (0.997, -2.184, 1.227); moved by (0.000, 0.000, 0.000); force (0.416, 0.179, 0.155); work (0.000)
C4: at (-1.401, -2.408, 1.277); moved by (0.092, -0.039, -0.045); force (-3.838, 1.818, 2.134); work (0.260)
C5: at (-0.351, -0.155, 1.754); moved by (0.000, 0.000, 0.000); force (-0.123, -0.061, -0.053); work (0.000)
O6: at (-1.505, 0.289, 2.470); moved by (0.000, 0.000, 0.000); force (0.012, 0.014, -0.001); work (0.000)
C7: at (-0.431, 0.307, 0.333); moved by (0.000, 0.000, 0.000); force (-0.008, -0.007, 0.006); work (0.000)
C8: at (0.493, 1.092, -0.232); moved by (0.000, 0.000, 0.000); force (0.009, 0.012, 0.013); work (0.000)
C9: at (0.485, 1.607, -1.605); moved by (0.000, 0.000, 0.000); force (0.012, 0.011, 0.001); work (0.000)
C10: at (-0.438, 1.185, -2.569); moved by (0.000, 0.000, 0.000); force (-0.029, -0.023, 0.011); work (0.000)
C11: at (-0.422, 1.707, -3.853); moved by (0.000, 0.000, 0.000); force (0.004, 0.005, 0.000); work (0.000)
C12: at (0.532, 2.662, -4.189); moved by (0.000, 0.000, 0.000); force (0.003, -0.004, -0.007); work (0.000)
Cl13: at (0.557, 3.311, -5.792); moved by (0.000, 0.000, 0.000); force (0.000, 0.004, -0.006); work (0.000)
C14: at (1.465, 3.093, -3.259); moved by (0.000, 0.000, 0.000); force (0.017, 0.014, -0.011); work (0.000)
C15: at (1.435, 2.561, -1.977); moved by (0.000, 0.000, 0.000); force (-0.008, -0.015, 0.026); work (0.000)
H16: at (0.687, -1.523, 3.862); moved by (0.000, 0.000, 0.000); force (-0.002, 0.010, -0.025); work (0.000)
H17: at (-0.092, -3.077, 3.559); moved by (0.000, 0.000, 0.000); force (0.008, -0.002, -0.004); work (0.000)
H18: at (-1.072, -1.654, 3.935); moved by (0.000, 0.000, 0.000); force (-0.019, 0.001, -0.003); work (0.000)
H19: at (1.110, -3.255, 1.395); moved by (0.000, 0.000, 0.000); force (-0.012, 0.006, 0.002); work (0.000)
H20: at (1.885, -1.687, 1.623); moved by (0.000, 0.000, 0.000); force (0.066, -0.018, -0.028); work (0.000)
H21: at (0.963, -2.008, 0.153); moved by (0.000, 0.000, 0.000); force (-0.013, 0.007, -0.002); work (0.000)
H22: at (-1.440, -3.443, 1.511); moved by (0.000, 0.000, 0.000); force (0.364, -0.969, 0.005); work (0.000)
H23: at (-1.545, -2.230, 0.242); moved by (0.000, 0.000, 0.000); force (0.297, -0.005, -1.058); work (0.000)
H24: at (-2.410, -1.987, 1.767); moved by (0.000, 0.000, 0.000); force (1.911, -0.844, -0.973); work (0.000)
H25: at (0.551, 0.271, 2.210); moved by (0.000, 0.000, 0.000); force (0.009, -0.027, 0.001); work (0.000)
H26: at (-1.592, 1.233, 2.322); moved by (0.000, 0.000, 0.000); force (-0.006, -0.002, -0.004); work (0.000)
H27: at (-1.313, 0.000, -0.217); moved by (0.000, 0.000, 0.000); force (-0.003, 0.003, 0.000); work (0.000)
H28: at (1.343, 1.398, 0.372); moved by (0.000, 0.000, 0.000); force (-0.004, -0.002, -0.006); work (0.000)
H29: at (-1.176, 0.435, -2.320); moved by (0.000, 0.000, 0.000); force (0.012, 0.011, -0.008); work (0.000)
H30: at (-1.134, 1.377, -4.594); moved by (0.000, 0.000, 0.000); force (-0.006, -0.005, -0.003); work (0.000)
H31: at (2.203, 3.831, -3.537); moved by (0.000, 0.000, 0.000); force (-0.003, 0.002, -0.003); work (0.000)
H32: at (2.161, 2.895, -1.247); moved by (0.000, 0.000, 0.000); force (0.000, -0.001, -0.006); work (0.000)

Sum of the work: 0.260 eV. Energy above the relaxed shape: 0.280 eV